**Enthalpies of homolysis, computed (gas phase, 298.15 K, machine-learned potential, ±2 kJ/mol)**

**Oc1ccc2ccc(Cc3ccccc3)nc2c1**

| bond | radicals formed | enthalpy of homolysis (kJ/mol) |
| --- | --- | --- |
| C-O | [OH] (hydroxyl radical) + [c]1ccc2ccc(Cc3ccccc3)nc2c1 | 470 |
| C-C | Oc1ccc2cc[c]nc2c1 + [CH2]c1ccccc1 (benzyl radical) | 363 |
| C-C | [CH2]c1ccc2ccc(O)cc2n1 + [c]1ccccc1 (phenyl radical) | 385 |
| O-H | [O]c1ccc2ccc(Cc3ccccc3)nc2c1 + [H] (hydrogen atom) | 366 |
| C-H | Oc1[c]cc2ccc(Cc3ccccc3)nc2c1 + [H] (hydrogen atom) | 478 |
| C-H | Oc1c[c]c2ccc(Cc3ccccc3)nc2c1 + [H] (hydrogen atom) | 473 |
| C-H | Oc1ccc2[c]cc(Cc3ccccc3)nc2c1 + [H] (hydrogen atom) | 470 |
| C-H | Oc1ccc2c[c]c(Cc3ccccc3)nc2c1 + [H] (hydrogen atom) | 474 |
| C-H | Oc1ccc2ccc([CH]c3ccccc3)nc2c1 + [H] (hydrogen atom) | 342 |
| C-H | Oc1ccc2ccc(Cc3[c]cccc3)nc2c1 + [H] (hydrogen atom) | 471 |
| C-H | Oc1ccc2ccc(Cc3c[c]ccc3)nc2c1 + [H] (hydrogen atom) | 470 |
| C-H | Oc1ccc2ccc(Cc3cc[c]cc3)nc2c1 + [H] (hydrogen atom) | 472 |
| C-H | Oc1[c]c2nc(Cc3ccccc3)ccc2cc1 + [H] (hydrogen atom) | 484 |

**Oc1ccc2ccc(Cl)cc2n1**

| bond | radicals formed | enthalpy of homolysis (kJ/mol) |
| --- | --- | --- |
| C-O | [OH] (hydroxyl radical) + Clc1ccc2cc[c]nc2c1 | 483 |
| C-Cl | Oc1ccc2cc[c]cc2n1 + [Cl] (chlorine atom) | 405 |
| O-H | [O]c1ccc2ccc(Cl)cc2n1 + [H] (hydrogen atom) | 412 |
| C-H | Oc1[c]cc2ccc(Cl)cc2n1 + [H] (hydrogen atom) | 481 |
| C-H | Oc1c[c]c2ccc(Cl)cc2n1 + [H] (hydrogen atom) | 474 |
| C-H | Oc1ccc2[c]cc(Cl)cc2n1 + [H] (hydrogen atom) | 473 |
| C-H | Oc1ccc2c[c]c(Cl)cc2n1 + [H] (hydrogen atom) | 481 |
| C-H | Oc1ccc2ccc(Cl)[c]c2n1 + [H] (hydrogen atom) | 488 |

**Oc1ccc2ccc(Cl)nc2c1**

| bond | radicals formed | enthalpy of homolysis (kJ/mol) |
| --- | --- | --- |
| C-O | [OH] (hydroxyl radical) + Clc1ccc2cc[c]cc2n1 | 471 |
| C-Cl | Oc1ccc2cc[c]nc2c1 + [Cl] (chlorine atom) | 387 |
| O-H | [O]c1ccc2ccc(Cl)nc2c1 + [H] (hydrogen atom) | 371 |
| C-H | Oc1[c]cc2ccc(Cl)nc2c1 + [H] (hydrogen atom) | 479 |
| C-H | Oc1c[c]c2ccc(Cl)nc2c1 + [H] (hydrogen atom) | 474 |
| C-H | Oc1ccc2[c]cc(Cl)nc2c1 + [H] (hydrogen atom) | 472 |
| C-H | Oc1ccc2c[c]c(Cl)nc2c1 + [H] (hydrogen atom) | 481 |
| C-H | Oc1[c]c2nc(Cl)ccc2cc1 + [H] (hydrogen atom) | 486 |

**Oc1ccc2ccc(O)nc2c1**

| bond | radicals formed | enthalpy of homolysis (kJ/mol) |
| --- | --- | --- |
| C-O | [OH] (hydroxyl radical) + Oc1ccc2cc[c]cc2n1 | 470 |
| C-O | Oc1ccc2cc[c]nc2c1 + [OH] (hydroxyl radical) | 481 |
| O-H | [O]c1ccc2ccc(O)nc2c1 + [H] (hydrogen atom) | 368 |
| C-H | Oc1[c]cc2ccc(O)nc2c1 + [H] (hydrogen atom) | 479 |
| C-H | Oc1c[c]c2ccc(O)nc2c1 + [H] (hydrogen atom) | 473 |
| C-H | Oc1ccc2[c]cc(O)nc2c1 + [H] (hydrogen atom) | 473 |
| C-H | Oc1ccc2c[c]c(O)nc2c1 + [H] (hydrogen atom) | 481 |
| O-H | [O]c1ccc2ccc(O)cc2n1 + [H] (hydrogen atom) | 408 |
| C-H | Oc1[c]c2nc(O)ccc2cc1 + [H] (hydrogen atom) | 484 |

**Oc1ccc2ccc(S)nc2c1**

| bond | radicals formed | enthalpy of homolysis (kJ/mol) |
| --- | --- | --- |
| C-O | [OH] (hydroxyl radical) + Sc1ccc2cc[c]cc2n1 | 470 |
| C-S | Oc1ccc2cc[c]nc2c1 + [SH] (sulfanyl radical) | 354 |
| O-H | [O]c1ccc2ccc(S)nc2c1 + [H] (hydrogen atom) | 369 |
| C-H | Oc1[c]cc2ccc(S)nc2c1 + [H] (hydrogen atom) | 479 |
| C-H | Oc1c[c]c2ccc(S)nc2c1 + [H] (hydrogen atom) | 473 |
| C-H | Oc1ccc2[c]cc(S)nc2c1 + [H] (hydrogen atom) | 471 |
| C-H | Oc1ccc2c[c]c(S)nc2c1 + [H] (hydrogen atom) | 477 |
| S-H | Oc1ccc2ccc([S])nc2c1 + [H] (hydrogen atom) | 364 |
| C-H | Oc1[c]c2nc(S)ccc2cc1 + [H] (hydrogen atom) | 485 |

**Oc1ccc2ccccc2n1**

| bond | radicals formed | enthalpy of homolysis (kJ/mol) |
| --- | --- | --- |
| C-O | [OH] (hydroxyl radical) + [c]1ccc2ccccc2n1 | 481 |
| O-H | [O]c1ccc2ccccc2n1 + [H] (hydrogen atom) | 407 |
| C-H | Oc1[c]cc2ccccc2n1 + [H] (hydrogen atom) | 480 |
| C-H | Oc1c[c]c2ccccc2n1 + [H] (hydrogen atom) | 473 |
| C-H | Oc1ccc2[c]cccc2n1 + [H] (hydrogen atom) | 472 |
| C-H | Oc1ccc2c[c]ccc2n1 + [H] (hydrogen atom) | 474 |
| C-H | Oc1ccc2cc[c]cc2n1 + [H] (hydrogen atom) | 472 |
| C-H | Oc1ccc2ccc[c]c2n1 + [H] (hydrogen atom) | 480 |

**Sc1ccc2ccc(-c3ccccc3)cc2n1**

| bond | radicals formed | enthalpy of homolysis (kJ/mol) |
| --- | --- | --- |
| C-S | [SH] (sulfanyl radical) + [c]1ccc2ccc(-c3ccccc3)cc2n1 | 354 |
| C-C | Sc1ccc2cc[c]cc2n1 + [c]1ccccc1 (phenyl radical) | 495 |
| S-H | [S]c1ccc2ccc(-c3ccccc3)cc2n1 + [H] (hydrogen atom) | 363 |
| C-H | Sc1[c]cc2ccc(-c3ccccc3)cc2n1 + [H] (hydrogen atom) | 475 |
| C-H | Sc1c[c]c2ccc(-c3ccccc3)cc2n1 + [H] (hydrogen atom) | 471 |
| C-H | Sc1ccc2[c]cc(-c3ccccc3)cc2n1 + [H] (hydrogen atom) | 472 |
| C-H | Sc1ccc2c[c]c(-c3ccccc3)cc2n1 + [H] (hydrogen atom) | 472 |
| C-H | Sc1ccc2ccc(-c3[c]cccc3)cc2n1 + [H] (hydrogen atom) | 472 |
| C-H | Sc1ccc2ccc(-c3c[c]ccc3)cc2n1 + [H] (hydrogen atom) | 471 |
| C-H | Sc1ccc2ccc(-c3cc[c]cc3)cc2n1 + [H] (hydrogen atom) | 473 |
| C-H | Sc1ccc2ccc(-c3ccccc3)[c]c2n1 + [H] (hydrogen atom) | 481 |

**Sc1ccc2ccc(-c3ccccc3)nc2c1**

| bond | radicals formed | enthalpy of homolysis (kJ/mol) |
| --- | --- | --- |
| C-S | [SH] (sulfanyl radical) + [c]1ccc2ccc(-c3ccccc3)nc2c1 | 369 |
| C-C | Sc1ccc2cc[c]nc2c1 + [c]1ccccc1 (phenyl radical) | 474 |
| S-H | [S]c1ccc2ccc(-c3ccccc3)nc2c1 + [H] (hydrogen atom) | 338 |
| C-H | Sc1[c]cc2ccc(-c3ccccc3)nc2c1 + [H] (hydrogen atom) | 474 |
| C-H | Sc1c[c]c2ccc(-c3ccccc3)nc2c1 + [H] (hydrogen atom) | 472 |
| C-H | Sc1ccc2[c]cc(-c3ccccc3)nc2c1 + [H] (hydrogen atom) | 470 |
| C-H | Sc1ccc2c[c]c(-c3ccccc3)nc2c1 + [H] (hydrogen atom) | 468 |
| C-H | Sc1ccc2ccc(-c3[c]cccc3)nc2c1 + [H] (hydrogen atom) | 465 |
| C-H | Sc1ccc2ccc(-c3c[c]ccc3)nc2c1 + [H] (hydrogen atom) | 471 |
| C-H | Sc1ccc2ccc(-c3cc[c]cc3)nc2c1 + [H] (hydrogen atom) | 472 |
| C-H | Sc1[c]c2nc(-c3ccccc3)ccc2cc1 + [H] (hydrogen atom) | 481 |